Computed acidities (isolated molecules, 298.15 K, from a machine-learned potential, ±1.8 kJ/mol):

C=CC[N+](=O)[O-]

ion formed: atom | deprotonation enthalpy (kJ/mol)
C=C[CH-][N+](=O)[O-]: C | 1434

CC#CC=CCS

CC#CC=CC[S-]: S | 1466

CC(=O)C=CCC(C)C

[CH2-]C(=O)C=CCC(C)C: C | 1526

CC(=O)C=CCC(N)=O

CC(=O)C=C[CH-]C(N)=O: C | 1425
[CH2-]C(=O)C=CCC(N)=O: C | 1459
CC(=O)C=CCC([NH-])=O: N | 1472

CC(=O)C=CCO

[CH2-]C(=O)C=CCO: C | 1475
CC(=O)C=CC[O-]: O | 1521

CC(=O)C=CCS

CC(=O)C=CC[S-]: S | 1433
[CH2-]C(=O)C=CCS: C | 1509